## Geometry and vibrations (calculated, gas phase, Å, at the energy minimum)

### O=C(Nc1ccccc1)Nc1ccc(C(F)F)nc1, C13H11F2N3O

Frequencies (harmonic, cm-1): 11, 23, 28, 39, 68, 75, 108, 129, 189, 229, 257, 293, 356, 395, 405, 410, 416, 452, 463, 480, 531, 546, 564, 606, 625, 643, 660, 706, 718, 755, 774, 783, 854, 856, 869, 878, 900, 920, 935, 990, 1004, 1008, 1015, 1024, 1046, 1050, 1086, 1100, 1124, 1154, 1175, 1195, 1241, 1254, 1281, 1312, 1319, 1324, 1336, 1356, 1380, 1407, 1422, 1442, 1503, 1538, 1540, 1581, 1634, 1636, 1647, 1653, 1770, 3132, 3145, 3184, 3188, 3197, 3204, 3210, 3215, 3256, 3607, 3631
Zero-point energy: 142.2 kcal/mol
Entropy at 298.15 K (vibrations below 60 cm^-1 counted as 60): 545.3 J/(mol K)
Rotational constants (GHz): 0.977, 0.143, 0.131

30
C13H11F2N3O
N -2.2610 0.3693 1.3091
C -2.6666 -0.9193 -0.7222
C 5.0764 1.7881 -1.1515
F 5.0491 2.7537 -2.1121
C -3.5115 -3.1740 -0.5731
H -3.0988 -1.8256 2.5142
C -1.0356 1.0015 1.2312
C -3.0724 -2.0985 -1.3370
C -3.5364 -3.0681 0.8135
F 5.8307 2.2850 -0.1348
H -2.3714 -0.0640 -1.3143
C 1.1470 0.8645 0.0709
H 5.5643 0.9073 -1.5607
H -3.8796 -3.8979 1.4145
H 3.4483 3.3035 0.4295
C 2.9843 2.3800 0.1159
N -0.1454 0.4224 0.3601
H 1.5460 -0.9187 -1.0689
H 1.1116 2.7371 1.1260
N 3.1809 0.3248 -1.0961
O -0.7993 1.9890 1.8984
C -2.6645 -0.8244 0.6699
C -3.1036 -1.9038 1.4356
C 3.6873 1.4853 -0.6796
H -0.4156 -0.4523 -0.0576
H -3.0679 -2.1649 -2.4154
H -3.8378 -4.0843 -1.0542
H -2.7882 0.6781 2.1081
C 1.6894 2.0748 0.5046
C 1.9403 0.0315 -0.7240

### O=C(Nc1ccccc1)Nc1ccc(/C=C/c2ccc[nH]2)nn1, C17H15N5O

Frequencies (harmonic, cm-1): 17, 27, 37, 39, 44, 82, 83, 90, 110, 167, 179, 188, 256, 265, 290, 313, 350, 351, 414, 431, 442, 475, 490, 515, 520, 538, 560, 620, 623, 641, 657, 669, 702, 719, 733, 749, 762, 767, 773, 792, 809, 838, 852, 855, 864, 875, 884, 895, 898, 922, 976, 982, 985, 992, 1004, 1013, 1029, 1052, 1052, 1056, 1111, 1114, 1142, 1144, 1172, 1200, 1206, 1238, 1251, 1271, 1284, 1312, 1313, 1327, 1339, 1344, 1361, 1365, 1452, 1474, 1478, 1485, 1494, 1508, 1537, 1596, 1604, 1617, 1652, 1655, 1667, 1689, 1776, 3166, 3172, 3174, 3185, 3190, 3195, 3209, 3212, 3246, 3253, 3261, 3278, 3388, 3635, 3685
Zero-point energy: 186.9 kcal/mol
Entropy at 298.15 K (vibrations below 60 cm^-1 counted as 60): 605.4 J/(mol K)
Rotational constants (GHz): 0.656, 0.080, 0.072

38
C17H15N5O
H 0.7455 -1.3822 -3.3959
C -0.3602 -1.1185 -1.5457
N -2.8174 -1.7791 -0.1191
C 1.7242 -0.0862 -2.0012
C 2.6116 1.3938 -0.1443
H -5.0136 -0.8127 3.7055
C -5.0471 -2.7397 0.3476
H 2.3464 1.7462 0.8452
C -6.1233 -2.8269 1.2260
H 2.5761 0.1168 -2.6330
H -2.0695 -1.1816 0.2270
C 3.7578 1.7774 -0.7349
N 0.5678 0.2568 0.0631
C -3.9526 -1.9460 0.6910
C 0.7249 -0.9074 -2.4248
C -5.0300 -1.3542 2.7703
H -6.9710 -2.2175 3.1036
C -3.9502 -1.2563 1.9069
C 4.7362 2.6704 -0.1710
H -6.9691 -3.4421 0.9528
H 4.0113 1.4098 -1.7216
H 6.3285 2.7929 -1.6649
C -6.1268 -2.1417 2.4338
H 5.7822 4.6184 2.2190
H -3.0978 -0.6416 2.1666
H 3.8311 3.1600 1.6759
C 5.9402 3.0931 -0.7068
N 4.6104 3.2732 1.0559
C -2.6077 -2.3074 -1.3455
N -0.4151 -0.5479 -0.3515
H 7.4903 4.4743 0.1228
C 5.6982 4.0612 1.3035
C 6.5460 3.9700 0.2243
O -3.3485 -3.0465 -1.9648
H -5.0499 -3.2708 -0.5886
H -1.3074 -2.3616 -2.8604
C 1.6167 0.4970 -0.7175
N -1.3884 -1.9432 -1.9495

### O=C(Nc1ccccc1)Nc1ccc(/C=C\c2ccc[nH]2)nn1, C17H15N5O

Frequencies (harmonic, cm-1): 17, 25, 40, 44, 62, 80, 99, 102, 148, 172, 200, 217, 246, 257, 319, 321, 352, 397, 401, 413, 482, 515, 533, 537, 577, 586, 614, 615, 625, 665, 667, 701, 721, 738, 744, 751, 752, 766, 770, 796, 803, 849, 854, 856, 866, 876, 892, 899, 909, 921, 977, 985, 986, 997, 1005, 1014, 1029, 1054, 1055, 1060, 1109, 1111, 1147, 1163, 1173, 1200, 1200, 1231, 1256, 1264, 1277, 1285, 1320, 1344, 1358, 1360, 1376, 1421, 1462, 1470, 1484, 1493, 1500, 1513, 1537, 1578, 1600, 1616, 1647, 1655, 1663, 1671, 1778, 3154, 3170, 3174, 3186, 3190, 3196, 3208, 3210, 3242, 3254, 3255, 3272, 3390, 3416, 3634
Zero-point energy: 187.5 kcal/mol
Entropy at 298.15 K (vibrations below 60 cm^-1 counted as 60): 592.6 J/(mol K)
Rotational constants (GHz): 0.365, 0.141, 0.102

38
C17H15N5O
H 2.4343 -3.1926 -4.7422
C -0.7588 2.3533 0.4568
H 1.3153 1.5343 -5.2608
H -1.5246 -0.1599 5.0020
H -1.3751 -2.2909 6.2378
C -1.0821 -2.2594 5.1977
H -0.0460 -2.1157 1.4944
O -1.6497 1.7206 3.8668
C -0.8051 3.5509 -0.2931
H 0.1039 -4.2427 2.7286
H 1.4760 -2.8487 -2.2287
C -0.3789 3.4964 -1.5822
H -1.1678 4.4658 0.1544
H -1.4899 3.2661 2.1288
N -0.3238 1.2194 -0.0670
C -0.2531 -3.3560 3.2331
C -0.7952 -1.0028 3.1704
C 1.5575 -2.1360 -3.0302
C -1.1720 -1.0513 4.5124
H 0.7475 -0.4038 -2.0500
C 1.3588 -0.1505 -4.0269
C -0.3363 -2.1607 2.5365
H 2.1933 -0.7801 -5.9578
C 2.0410 -2.2856 -4.3184
H -0.5323 0.0895 1.4168
C 1.9158 -1.0345 -4.9488
N 1.1524 -0.8536 -2.8683
H 0.4536 3.1854 -3.9796
H -0.5630 -4.3425 5.1182
C -1.2453 1.3905 2.7691
N 0.0948 1.1756 -1.3385
C 0.0856 2.2607 -2.1048
N -1.1814 2.3794 1.7678
H -0.3868 4.3745 -2.2119
C 0.5441 2.2263 -3.4857
C 1.0619 1.2319 -4.2513
C -0.6265 -3.4125 4.5722
N -0.8420 0.1594 2.3824

### O=C(Nc1ccccc1)Nc1ccc[nH]1, C11H11N3O

Frequencies (harmonic, cm-1): 27, 41, 59, 83, 95, 178, 230, 294, 350, 371, 404, 415, 440, 473, 498, 589, 591, 627, 642, 652, 668, 710, 719, 752, 765, 768, 833, 854, 863, 876, 901, 931, 982, 989, 1007, 1018, 1043, 1045, 1053, 1099, 1105, 1146, 1174, 1196, 1255, 1266, 1303, 1320, 1327, 1356, 1428, 1440, 1486, 1505, 1527, 1539, 1569, 1636, 1651, 1664, 1742, 3183, 3187, 3196, 3203, 3214, 3247, 3261, 3284, 3621, 3633, 3636
Zero-point energy: 130.4 kcal/mol
Entropy at 298.15 K (vibrations below 60 cm^-1 counted as 60): 471.4 J/(mol K)
Rotational constants (GHz): 1.442, 0.308, 0.268

26
C11H11N3O
N 1.4613 0.2523 -3.0265
H 0.3778 0.3878 0.0710
H -1.9632 1.8592 2.8790
H 0.9394 -0.5196 -3.4078
H -1.0173 -2.9029 1.9651
C -1.7522 0.8171 2.6856
H -1.6462 -2.3469 -0.4243
C 2.1556 1.7050 -1.4875
N 0.3947 0.0435 -0.8725
H -1.8005 1.0564 0.5482
C -1.3684 -0.9687 1.1103
H 2.2572 2.2320 -0.5547
H 2.6878 0.8824 -4.6552
C -1.6192 -0.0756 3.7428
C -1.3713 -1.4185 3.4799
C -1.6454 0.3738 1.3722
C -0.4062 -1.0046 -1.2033
H -1.7140 0.2704 4.7615
H 3.6095 2.6982 -2.8689
C 1.3067 0.6540 -1.7381
H -1.2679 -2.1208 4.2945
N -1.2694 -1.4380 -0.2166
C 2.4144 1.0380 -3.6282
O -0.3906 -1.5552 -2.2961
C -1.2337 -1.8634 2.1712
C 2.8612 1.9441 -2.7018